Distorted molecules: calculated positions (Å) and forces (eV/Å, ±0.009); atoms in the order of the SMILES, hydrogens last

C=C[C@@H](S/C=C/CCO)B(O)O

Energy above the relaxed shape: 5.924 eV

C1: at (-0.067, -1.520, 1.432); force (11.304, 1.249, -3.239)
C2: at (0.672, -1.427, 0.149); force (-1.684, 0.148, 6.470)
C3: at (-0.061, -1.373, -1.039); force (-3.940, -6.571, -1.844)
S4: at (-0.050, -0.031, -2.037); force (2.863, -2.095, -5.636)
C5: at (-0.521, 1.164, -1.102); force (-11.125, -3.661, -5.490)
C6: at (0.048, 1.870, -0.359); force (11.568, 9.817, 9.269)
C7: at (-0.415, 3.017, 0.497); force (1.491, -6.166, 2.779)
C8: at (-0.642, 2.372, 1.940); force (-1.190, 2.505, 2.028)
O9: at (0.553, 1.804, 2.625); force (-2.223, -2.538, -4.174)
B10: at (0.359, -2.878, -1.906); force (1.949, 3.825, 0.784)
O11: at (-0.266, -4.062, -1.777); force (-3.196, 6.052, 5.003)
O12: at (1.570, -2.704, -2.564); force (-1.588, -3.171, -0.141)
H13: at (0.649, -1.360, 2.310); force (-1.368, -0.731, -0.970)
H14: at (-1.013, -1.519, 1.593); force (-5.970, -0.086, 0.408)
H15: at (1.770, -1.346, 0.082); force (-0.625, 0.029, 0.547)
H16: at (-1.133, -1.740, -0.872); force (0.915, 1.011, 0.386)
H17: at (-1.636, 1.391, -1.188); force (0.983, -0.289, 0.078)
H18: at (1.267, 1.809, -0.223); force (-2.870, -0.378, -0.466)
H19: at (-1.289, 3.374, 0.246); force (-4.605, 1.920, -1.545)
H20: at (0.236, 3.731, 0.731); force (3.010, 2.871, -0.129)
H21: at (-1.577, 1.741, 1.847); force (1.425, -0.181, 0.431)
H22: at (-0.962, 3.223, 2.690); force (0.553, -1.416, -1.582)
H23: at (0.592, 0.962, 1.993); force (0.720, 2.054, 2.333)
H24: at (0.077, -4.599, -2.340); force (3.321, -5.915, -5.431)
H25: at (1.980, -1.873, -2.582); force (0.280, 1.714, 0.130)

SCCCCl

Energy above the relaxed shape: 1.038 eV

S1: at (1.689, -1.521, 0.036); force (0.314, 1.490, 1.354)
C2: at (0.665, -0.255, 1.071); force (-6.954, -4.315, -7.261)
C3: at (0.039, 0.857, 0.104); force (0.834, 0.027, 2.967)
C4: at (-0.825, 0.420, -1.013); force (0.678, -1.283, -1.623)
Cl5: at (-2.158, -0.666, -0.453); force (0.127, 0.460, -0.194)
H6: at (0.675, -2.153, -0.463); force (-1.028, -0.587, -0.426)
H7: at (-0.243, -0.847, 1.533); force (2.000, 1.113, -0.757)
H8: at (1.262, 0.046, 1.729); force (4.768, 2.862, 5.328)
H9: at (0.847, 1.458, -0.303); force (0.091, 0.096, -0.065)
H10: at (-0.526, 1.474, 0.829); force (0.094, 0.090, -0.534)
H11: at (-0.177, -0.244, -1.683); force (-1.115, 1.038, 0.605)
H12: at (-1.233, 1.289, -1.591); force (0.189, -0.994, 0.606)

NC(=O)CC(=O)OCO

Energy above the relaxed shape: 7.675 eV

N1: at (1.342, -0.524, -2.183); force (-9.859, -1.529, -8.147)
C2: at (-0.178, -0.543, -2.197); force (5.973, -0.483, 3.934)
O3: at (-0.824, -0.673, -3.137); force (-2.221, 0.149, -5.422)
C4: at (-0.877, -0.772, -0.938); force (31.511, -13.083, 0.777)
C5: at (-0.187, -0.170, 0.354); force (5.502, 1.276, 1.471)
O6: at (1.227, 0.071, 0.543); force (-8.311, -1.507, -0.989)
O7: at (-1.103, 0.198, 1.337); force (3.858, -1.151, -3.328)
C8: at (-0.378, 0.811, 2.463); force (-4.664, -1.129, 2.411)
O9: at (0.263, 1.932, 2.264); force (-2.015, 2.289, 0.680)
H10: at (1.547, -0.429, -3.162); force (1.224, 0.152, 0.381)
H11: at (1.794, -0.392, -1.437); force (4.630, 1.662, 6.957)
H12: at (-1.573, -0.503, -0.822); force (-30.395, 10.974, 3.392)
H13: at (-0.793, -1.986, -0.762); force (-0.451, 3.024, -0.398)
H14: at (-1.337, 1.049, 2.936); force (0.574, 0.303, 0.951)
H15: at (0.104, 0.054, 3.076); force (0.496, -0.291, -0.647)
H16: at (1.031, 1.666, 1.889); force (4.147, -0.656, -2.023)

CCC[C@@H](F)c1ccc(OC)cc1

Energy above the relaxed shape: 5.656 eV

C1: at (3.269, 1.004, -1.950); force (-5.659, -7.146, -3.124)
C2: at (2.178, 1.110, -1.059); force (-2.732, 3.131, 5.518)
C3: at (0.898, 1.922, -1.505); force (0.646, -2.040, -3.663)
C4: at (-0.204, 2.050, -0.530); force (2.195, 0.354, 4.505)
F5: at (-1.140, 2.819, -0.995); force (-2.935, 2.671, -2.372)
C6: at (-0.819, 0.833, -0.025); force (0.679, -3.334, 0.304)
C7: at (-0.431, 0.427, 1.323); force (-1.283, 2.062, -3.622)
C8: at (-0.905, -0.683, 1.819); force (-1.532, -5.291, 0.234)
C9: at (-1.637, -1.678, 0.969); force (-1.318, 0.347, 0.365)
O10: at (-2.162, -2.924, 1.286); force (1.585, 0.667, 4.761)
C11: at (-1.810, -3.200, 2.767); force (-3.284, -7.076, -5.152)
C12: at (-2.130, -1.379, -0.245); force (4.718, 7.381, -1.945)
C13: at (-1.498, -0.045, -0.875); force (-0.808, -2.941, 6.504)
H14: at (2.957, 0.299, -2.850); force (0.554, 0.941, 1.528)
H15: at (4.095, 0.639, -1.639); force (5.425, -2.316, 2.604)
H16: at (3.374, 1.799, -2.402); force (1.602, 8.161, -4.233)
H17: at (1.820, 0.212, -0.545); force (0.273, -0.090, -0.377)
H18: at (2.580, 1.799, -0.164); force (-0.765, -1.413, -1.305)
H19: at (1.138, 2.954, -1.938); force (-0.200, -1.526, 0.488)
H20: at (0.390, 1.196, -2.388); force (1.257, 2.166, 1.727)
H21: at (0.074, 2.563, 0.486); force (0.587, -0.415, -1.778)
H22: at (0.123, 1.105, 1.890); force (0.796, 0.857, 0.912)
H23: at (-0.650, -0.992, 2.813); force (0.030, -0.070, 0.337)
H24: at (-2.331, -4.377, 2.893); force (1.503, 3.359, -0.252)
H25: at (-0.811, -3.384, 2.766); force (2.789, 0.093, 0.592)
H26: at (-2.272, -2.661, 3.464); force (-1.509, 2.845, 2.334)
H27: at (-2.630, -1.928, -0.930); force (-1.664, -2.147, -1.357)
H28: at (-1.699, 0.271, -1.801); force (-0.949, 0.770, -3.533)